Conformers (computed, isolated molecules, atoms numbered as in the SMILES, hydrogens last, machine-learned potential, ±0.1 kcal/mol)

C[P@](CC(F)(F)F)[C@H](O/C=N\OC#N)c1c(F)n[nH]c1C=O:

| conformer | shape | energy above the lowest (kcal/mol) |
| --- | --- | --- |
| 1 | C1-P2-C3-C4 86°; P2-C3-C4-F5 -59°; C1-P2-C8-O9 -69°; P2-C8-O9-C10 170°; C8-O9-C10-N11 179° | 0.00 |
| 2 | C1-P2-C3-C4 87°; P2-C3-C4-F5 62°; C1-P2-C8-O9 172°; P2-C8-O9-C10 71°; C8-O9-C10-N11 -174° | 0.34 |
| 3 | C1-P2-C3-C4 84°; P2-C3-C4-F5 -179°; C1-P2-C8-O9 170°; P2-C8-O9-C10 158°; C8-O9-C10-N11 168° | 0.90 |
| 4 | C1-P2-C3-C4 -178°; P2-C3-C4-F5 -177°; C1-P2-C8-O9 52°; P2-C8-O9-C10 158°; C8-O9-C10-N11 176° | 1.26 |
| 5 | C1-P2-C3-C4 -65°; P2-C3-C4-F5 -67°; C1-P2-C8-O9 36°; P2-C8-O9-C10 155°; C8-O9-C10-N11 171° | 1.37 |

C[P@](CC(F)(F)F)[C@@H](O/C=N/OC#N)c1c(F)n[nH]c1C=O:

| conformer | shape | energy above the lowest (kcal/mol) |
| --- | --- | --- |
| 1 | C1-P2-C3-C4 170°; P2-C3-C4-F5 58°; C1-P2-C8-O9 -79°; P2-C8-O9-C10 -157°; C8-O9-C10-N11 2° | 0.00 |
| 2 | C1-P2-C3-C4 89°; P2-C3-C4-F5 -58°; C1-P2-C8-O9 173°; P2-C8-O9-C10 -162°; C8-O9-C10-N11 3° | 0.01 |
| 3 | C1-P2-C3-C4 148°; P2-C3-C4-F5 179°; C1-P2-C8-O9 52°; P2-C8-O9-C10 -164°; C8-O9-C10-N11 1° | 1.12 |

C[P@](CC(F)(F)F)[C@@H]1C[C@](Cl)(S(C)(=O)=O)CS[C@@H]1S(C)(=O)=O:

| conformer | shape | energy above the lowest (kcal/mol) |
| --- | --- | --- |
| 1 | C1-P2-C3-C4 165°; P2-C3-C4-F5 176°; C1-P2-C8-C9 25°; C9-C10-S12-C13 -60°; S17-C18-S19-C20 61°; P2 on C8 equatorial; Cl11 on C10 axial; S12 on C10 equatorial; S19 on C18 axial | 0.00 |
| 2 | C1-P2-C3-C4 86°; P2-C3-C4-F5 -179°; C1-P2-C8-C9 29°; C9-C10-S12-C13 172°; S17-C18-S19-C20 59°; P2 on C8 equatorial; Cl11 on C10 axial; S12 on C10 equatorial; S19 on C18 axial | 0.68 |
| 3 | C1-P2-C3-C4 85°; P2-C3-C4-F5 -59°; C1-P2-C8-C9 29°; C9-C10-S12-C13 67°; S17-C18-S19-C20 58°; P2 on C8 equatorial; Cl11 on C10 axial; S12 on C10 equatorial; S19 on C18 axial | 0.82 |
| 4 | C1-P2-C3-C4 72°; P2-C3-C4-F5 -68°; C1-P2-C8-C9 -80°; C9-C10-S12-C13 65°; S17-C18-S19-C20 52°; P2 on C8 equatorial; Cl11 on C10 axial; S12 on C10 equatorial; S19 on C18 axial | 2.05 |
| 5 | C1-P2-C3-C4 73°; P2-C3-C4-F5 54°; C1-P2-C8-C9 -80°; C9-C10-S12-C13 171°; S17-C18-S19-C20 53°; P2 on C8 equatorial; Cl11 on C10 axial; S12 on C10 equatorial; S19 on C18 axial | 2.27 |

C[P@](CC(F)(F)F)[C@H]1CCCO[C@H]1CN:

| conformer | shape | energy above the lowest (kcal/mol) |
| --- | --- | --- |
| 1 | C1-P2-C3-C4 90°; P2-C3-C4-F5 64°; C1-P2-C8-C9 178°; O12-C13-C14-N15 -57°; C13-C14-N15-H31 53°; P2 on C8 equatorial; C14 on C13 axial | 0.00 |
| 2 | C1-P2-C3-C4 92°; P2-C3-C4-F5 -174°; C1-P2-C8-C9 45°; O12-C13-C14-N15 -64°; C13-C14-N15-H31 55°; P2 on C8 axial; C14 on C13 equatorial | 0.83 |
| 3 | C1-P2-C3-C4 -57°; P2-C3-C4-F5 -67°; C1-P2-C8-C9 174°; O12-C13-C14-N15 -51°; C13-C14-N15-H31 -69°; P2 on C8 equatorial; C14 on C13 axial | 1.03 |
| 4 | C1-P2-C3-C4 147°; P2-C3-C4-F5 -62°; C1-P2-C8-C9 154°; O12-C13-C14-N15 -63°; C13-C14-N15-H31 53°; P2 on C8 axial; C14 on C13 equatorial | 1.19 |
| 5 | C1-P2-C3-C4 79°; P2-C3-C4-F5 -61°; C1-P2-C8-C9 137°; O12-C13-C14-N15 -172°; C13-C14-N15-H31 -175°; P2 on C8 axial; C14 on C13 equatorial | 1.56 |